Bonds broken and formed (computed, gas phase, 298.15 K, bond dissociation enthalpies in kcal/mol, from a machine-learned potential, ±0.5 kcal/mol)

O=Cc1ccccc1S + N -> Nc1ccccc1C=O + S; broken C-S in O=Cc1ccccc1S 89.1, N-H in N 107.2; formed C-N in Nc1ccccc1C=O 109.6, S-H in S 90.9; ΔH 196.3 - 200.5 = -4.2 kcal/mol

C=C(C)COCB(O)O + N -> NCB(O)O + C=C(C)CO; broken C-O in C=C(C)COCB(O)O 81.6, N-H in N 107.2; formed C-N in NCB(O)O 81.8, O-H in C=C(C)CO 105.3; ΔH 188.8 - 187.1 = 1.7 kcal/mol

CC1(N)COSC1 + [H][H] -> N + CC1COSC1; broken N-C in CC1(N)COSC1 86.2, H-H in [H][H] 104.1; formed N-H in N 107.2, C-H in CC1COSC1 96.6; ΔH 190.3 - 203.8 = -13.5 kcal/mol